**Heats of reaction (calculated, gas phase, 298.15 K, machine-learned potential, ±0.03 eV)**

| reaction | ΔH (eV) |
| --- | --- |
| N#CCC1CN=NN1 + chlorine (ClCl) → N#CC(Cl)C1CN=NN1 + hydrogen chloride (Cl) | -0.975 |
| N#CCC1CN=NN1 + chlorine (ClCl) → N#CCC1(Cl)CN=NN1 + hydrogen chloride (Cl) | -1.322 |
| N#CCC1CN=NN1 + water (O) → NC(=O)CC1CN=NN1 | -0.841 |
| N#CCC1CN=NN1 + methane (C) → acetonitrile (CC#N) + CC1CN=NN1 | 0.023 |
| N#CCC1CN=NN1 + methane (C) → hydrogen cyanide (C#N) + CCC1CN=NN1 | 0.378 |
| NC(=O)N1CCN=N1 + water (O) → ammonia (N) + O=C(O)N1CCN=N1 | 0.210 |
| NC(=O)N1CCN=N1 + chlorine (ClCl) → NC(=O)N1N=NCC1Cl + hydrogen chloride (Cl) | -1.288 |
| NC(=O)N1CCN=N1 + chlorine (ClCl) → NC(=O)N1CC(Cl)N=N1 + hydrogen chloride (Cl) | -1.200 |
| NC1CN=NN1 + chlorine (ClCl) → NC1NN=NC1Cl + hydrogen chloride (Cl) | -1.209 |
| NC1CN=NN1 + chlorine (ClCl) → NC1(Cl)CN=NN1 + hydrogen chloride (Cl) | -1.385 |
| NCN1CCN=N1 + chlorine (ClCl) → NC(Cl)N1CCN=N1 + hydrogen chloride (Cl) | -1.489 |
| NCN1CCN=N1 + chlorine (ClCl) → NCN1N=NCC1Cl + hydrogen chloride (Cl) | -1.388 |
| NN1CCN=N1 + chlorine (ClCl) → NN1CC(Cl)N=N1 + hydrogen chloride (Cl) | -1.200 |
| NN1CCN=N1 + chlorine (ClCl) → NN1N=NCC1Cl + hydrogen chloride (Cl) | -1.393 |
| O=C(O)CC1CN=NN1 + methane (C) → CCC1CN=NN1 + formic acid (O=CO) | 0.440 |
| O=C(O)CC1CN=NN1 + methane (C) → acetic acid (CC(=O)O) + CC1CN=NN1 | 0.114 |
| O=C(O)CC1CN=NN1 + methanol (CO) → COC(=O)CC1CN=NN1 + water (O) | -0.226 |
| O=C(O)CC1CN=NN1 + chlorine (ClCl) → O=C(O)C(Cl)C1CN=NN1 + hydrogen chloride (Cl) | -1.029 |
| O=C(O)CC1CN=NN1 + methylamine (CN) → CNC(=O)CC1CN=NN1 + water (O) | -0.318 |
| O=C(O)CC1CN=NN1 → CC1CN=NN1 + carbon dioxide (O=C=O) | -0.280 |
| O=C(O)CC1CN=NN1 + chlorine (ClCl) → O=C(O)CC1NN=NC1Cl + hydrogen chloride (Cl) | -1.224 |
| O=C(O)CN1CCN=N1 → CN1CCN=N1 + carbon dioxide (O=C=O) | -0.336 |
| O=C(O)CN1CCN=N1 + chlorine (ClCl) → O=C(O)CN1CC(Cl)N=N1 + hydrogen chloride (Cl) | -1.200 |
| O=C(O)CN1CCN=N1 + methylamine (CN) → CNC(=O)CN1CCN=N1 + water (O) | -0.378 |
| O=C(O)CN1CCN=N1 + methane (C) → CCN1CCN=N1 + formic acid (O=CO) | 0.306 |
| O=C(O)CN1CCN=N1 + chlorine (ClCl) → O=C(O)CN1N=NCC1Cl + hydrogen chloride (Cl) | -1.437 |
| O=C(O)CN1CCN=N1 + methanol (CO) → COC(=O)CN1CCN=N1 + water (O) | -0.222 |
| O=C(O)CN1CCN=N1 + methane (C) → acetic acid (CC(=O)O) + CN1CCN=N1 | 0.058 |
| O=[N+]([O-])N1CCN=N1 + chlorine (ClCl) → O=[N+]([O-])N1N=NCC1Cl + hydrogen chloride (Cl) | -1.177 |
| O=[N+]([O-])N1CCN=N1 + chlorine (ClCl) → O=[N+]([O-])N1CC(Cl)N=N1 + hydrogen chloride (Cl) | -1.111 |
| O=[N+]([O-])c1ccc(C2CN=NN2)cc1 + chlorine (ClCl) → O=[N+]([O-])c1ccc(C2CN=NN2)c(Cl)c1 + hydrogen chloride (Cl) | -1.204 |
| O=[N+]([O-])c1ccc(C2CN=NN2)cc1 + chlorine (ClCl) → O=[N+]([O-])c1ccc(C2NN=NC2Cl)cc1 + hydrogen chloride (Cl) | -1.199 |
| O=[N+]([O-])c1ccc(C2CN=NN2)cc1 + chlorine (ClCl) → O=[N+]([O-])c1ccc(C2(Cl)CN=NN2)cc1 + hydrogen chloride (Cl) | -1.345 |
| O=[N+]([O-])c1ccc(C2CN=NN2)cc1 + nitric acid (O[N+](=O)[O-]) → O=[N+]([O-])c1ccc(C2CN=NN2)cc1[N+](=O)[O-] + water (O) | -0.803 |
| O=[N+]([O-])c1ccc(C2CN=NN2)cc1 + nitric acid (O[N+](=O)[O-]) → O=[N+]([O-])c1ccc(C2CN=NN2)c([N+](=O)[O-])c1 + water (O) | -1.079 |
| O=[N+]([O-])c1ccc(C2CN=NN2)cc1 + 3 hydrogen ([H][H]) → Nc1ccc(C2CN=NN2)cc1 + 2 water (O) | -4.783 |
| O=[N+]([O-])c1ccc(C2CN=NN2)cc1 + chlorine (ClCl) → O=[N+]([O-])c1ccc(C2CN=NN2)cc1Cl + hydrogen chloride (Cl) | -0.952 |
| OB(O)N1CCN=N1 + chlorine (ClCl) → OB(O)N1CC(Cl)N=N1 + hydrogen chloride (Cl) | -1.517 |
| OB(O)N1CCN=N1 + chlorine (ClCl) → OB(O)N1N=NCC1Cl + hydrogen chloride (Cl) | -1.630 |
| [SiH3]C1CN=NN1 + chlorine (ClCl) → [SiH3]C1NN=NC1Cl + hydrogen chloride (Cl) | -1.238 |
| [SiH3]C1CN=NN1 + chlorine (ClCl) → [SiH3]C1(Cl)CN=NN1 + hydrogen chloride (Cl) | -1.451 |
| c1ccc(C2CN=NN2)cc1 + chlorine (ClCl) → ClC1N=NNC1c1ccccc1 + hydrogen chloride (Cl) | -1.228 |
| c1ccc(C2CN=NN2)cc1 + chlorine (ClCl) → Clc1ccc(C2CN=NN2)cc1 + hydrogen chloride (Cl) | -1.262 |
| c1ccc(C2CN=NN2)cc1 + chlorine (ClCl) → Clc1cccc(C2CN=NN2)c1 + hydrogen chloride (Cl) | -1.261 |
| c1ccc(C2CN=NN2)cc1 + nitric acid (O[N+](=O)[O-]) → O=[N+]([O-])c1ccccc1C1CN=NN1 + water (O) | -1.193 |
| c1ccc(C2CN=NN2)cc1 + nitric acid (O[N+](=O)[O-]) → O=[N+]([O-])c1ccc(C2CN=NN2)cc1 + water (O) | -1.292 |
| c1ccc(C2CN=NN2)cc1 + chlorine (ClCl) → ClC1(c2ccccc2)CN=NN1 + hydrogen chloride (Cl) | -1.363 |